**Tautomers (calculated, isolated molecules, 298.15 K, ±0.7 kcal/mol)**

| tautomer A | tautomer B | ΔH (A to B) (kcal/mol) | ΔG (A to B) (kcal/mol) |
| --- | --- | --- | --- |
| OCCC1COCc2c1ccc(B(O)O)c2O | O=C1C(B(O)O)=CCC2=C1COCC2CCO | 12.4 | 12.7 |
| OCCC1COCc2c1ccc(B(O)O)c2O | OCCC1=C2CC=C(B(O)O)C(O)=C2COC1 | 30.1 | 29.7 |
| OCCC1COCc2c1ccc(B(O)O)c2O | OCCC1=C2C=CC(B(O)O)C(O)=C2COC1 | 27.5 | 27.5 |
| OCCC1COCc2c1ccc(B(O)O)c2O | O=C1C(B(O)O)=CC=C2C(CCO)COCC12 | 14.2 | 14.7 |
| O=C(CCCO)OCC(F)F | OCCC=C(O)OCC(F)F | 24.5 | 25.2 |